Computed acidities (isolated molecules, 298.15 K, from a machine-learned potential, ±0.5 kcal/mol)

**CSc1cc(C)cc(CO)n1**

ion formed	atom	deprotonation enthalpy (kcal/mol)
CSc1cc(C)cc(C[O-])n1	O	368.2

**Sc1nccc(C2CC2)n1**

ion formed	atom	deprotonation enthalpy (kcal/mol)
[S-]c1nccc(C2CC2)n1	S	340.2